**Enthalpies of isomers (calculated, gas phase, 298.15 K, ±0.2 kcal/mol)**

**C13H15NO2**

isomer,relative enthalpy (kcal/mol)
C=CO[C@H](/C=C/Cc1ccccc1)C(N)=O,0.0
C=CO[C@H](/C=C\Cc1ccccc1)C(N)=O,0.9

**C7H11BrS**

isomer,relative enthalpy (kcal/mol)
Br[C@]12CCC[C@@H]1CCS2,6.1
Br[C@]12CCC[C@H]1CCS2,0.0

**C6H10N2O3**

isomer,relative enthalpy (kcal/mol)
CC(=O)NC/C(=N/O)C(C)=O,5.1
CC(=O)NC/C(=N\O)C(C)=O,0.0

**C7H9F3N2O**

isomer,relative enthalpy (kcal/mol)
CO/C(CCC#N)=N/CC(F)(F)F,0.0
CO/C(CCC#N)=N\CC(F)(F)F,2.0